# Geometry and vibrations of C=Cc1ncsc1SCc1ccccc1C(C)C, C15H17NS2, computed (isolated molecules, Å, at the energy minimum)

Harmonic vibrations (cm^-1): 27, 49, 60, 69, 85, 89, 121, 124, 177, 196, 211, 244, 262, 276, 281, 301, 341, 346, 394, 417, 458, 467, 480, 515, 551, 564, 589, 603, 651, 680, 690, 732, 766, 769, 780, 830, 835, 855, 883, 891, 920, 936, 937, 946, 965, 977, 998, 1018, 1040, 1055, 1060, 1088, 1102, 1142, 1166, 1178, 1189, 1211, 1253, 1262, 1273, 1312, 1317, 1333, 1344, 1355, 1385, 1402, 1411, 1422, 1467, 1477, 1486, 1492, 1498, 1509, 1516, 1518, 1531, 1623, 1652, 1676, 3025, 3033, 3064, 3070, 3101, 3106, 3109, 3119, 3137, 3157, 3164, 3183, 3192, 3198, 3207, 3219, 3254
Zero-point energy: 177.9 kcal/mol
Entropy at 298.15 K (vibrations below 60 cm^-1 counted as 60): 566.2 J/(mol K)
Rotational constants (GHz): 0.482, 0.316, 0.306

35
C=Cc1ncsc1SCc1ccccc1C(C)C C15H17NS2
C -2.011 2.041 -1.579
C 1.827 -3.190 0.246
C 1.791 -1.298 -1.257
H -2.646 2.452 -2.351
H 1.423 -0.008 1.082
N 0.641 -3.057 -0.268
C -0.638 -1.641 -1.819
H -0.527 -1.457 1.712
H -1.831 -3.155 -0.972
H -0.591 -0.791 -2.486
C 0.207 1.486 -0.766
H -0.948 -0.277 2.962
H 0.594 -1.111 3.033
C 0.984 1.577 2.448
H -2.174 0.618 1.478
H -2.676 -2.017 -2.171
C -2.560 1.535 -0.406
H -3.631 1.546 -0.256
C 0.535 0.434 1.535
S 2.994 -2.040 -0.266
C 1.678 1.455 -1.061
H 1.977 2.355 -1.599
H 0.117 2.037 2.924
H 2.085 -3.973 0.943
H 2.297 1.376 -0.172
H 1.506 2.354 1.890
C -0.134 -0.668 2.353
C -1.781 -2.311 -1.644
C -1.729 1.014 0.576
C 0.599 -1.982 -1.130
H 1.648 1.208 3.230
C -0.340 0.973 0.420
S 2.147 0.111 -2.218
H -0.198 2.392 -2.663
C -0.636 2.013 -1.748